## Calculated bond lengths and angles (isolated molecules, atoms numbered as in the SMILES, hydrogens last)

### N=C(CS)C1CC1

bond: length (Å)
N1=C2: 1.270
C2-C3: 1.517
C3-S4: 1.804
C2-C5: 1.484
C5-C6: 1.512
C6-C7: 1.489
C7-C5: 1.510

angle: value (degrees)
N1-C2-C3: 126.0
N1-C2-C5: 120.2
C3-C2-C5: 113.8
C2-C3-S4: 116.2
C2-C5-C6: 118.0
C2-C5-C7: 118.2
C6-C5-C7: 59.1
C5-C6-C7: 60.4
C6-C7-C5: 60.5

### CCO[C@@H]1CCN([C@@H](CC(=O)O)C(C)=O)CS1

bond: length (Å)
C1-C2: 1.508
C2-O3: 1.420
O3-C4: 1.403
C4-C5: 1.519
C5-C6: 1.522
C6-N7: 1.460
N7-C8: 1.458
C8-C9: 1.527
C9-C10: 1.501
C10=O11: 1.205
C10-O12: 1.347
C8-C13: 1.531
C13-C14: 1.505
C13=O15: 1.211
N7-C16: 1.449
C16-S17: 1.808
S17-C4: 1.824

angle: value (degrees)
C1-C2-O3: 107.9
C2-O3-C4: 113.8
O3-C4-C5: 107.4
O3-C4-S17: 113.4
C5-C4-S17: 110.5
C4-C5-C6: 112.6
C5-C6-N7: 111.1
C6-N7-C8: 113.6
C6-N7-C16: 111.1
C8-N7-C16: 113.2
N7-C8-C9: 116.8
N7-C8-C13: 108.9
C9-C8-C13: 111.4
C8-C9-C10: 112.6

### CCO[C@@H]1CCN([C@H](CC(=O)O)C(C)=O)CS1

bond: length (Å)
C1-C2: 1.508
C2-O3: 1.420
O3-C4: 1.413
C4-C5: 1.525
C5-C6: 1.522
C6-N7: 1.457
N7-C8: 1.456
C8-C9: 1.527
C9-C10: 1.503
C10=O11: 1.204
C10-O12: 1.344
C8-C13: 1.530
C13-C14: 1.502
C13=O15: 1.211
N7-C16: 1.451
C16-S17: 1.806
S17-C4: 1.805

angle: value (degrees)
C1-C2-O3: 108.0
C2-O3-C4: 113.1
O3-C4-C5: 111.4
O3-C4-S17: 109.3
C5-C4-S17: 110.8
C4-C5-C6: 112.7
C5-C6-N7: 111.4
C6-N7-C8: 113.4
C6-N7-C16: 111.3
C8-N7-C16: 112.5
N7-C8-C9: 116.1
N7-C8-C13: 109.4
C9-C8-C13: 110.3
C8-C9-C10: 110.9

### C1CN[C@@H]2COCC[C@H]2C1

bond: length (Å)
C1-C2: 1.521
C2-N3: 1.461
N3-C4: 1.455
C4-C5: 1.518
C5-O6: 1.414
O6-C7: 1.418
C7-C8: 1.520
C8-C9: 1.522
C9-C10: 1.522
C10-C1: 1.526
C9-C4: 1.524

angle: value (degrees)
C2-C1-C10: 110.5
C1-C2-N3: 109.8
C2-N3-C4: 111.2
N3-C4-C5: 110.6
N3-C4-C9: 109.5
C5-C4-C9: 109.4
C4-C5-O6: 111.1
C5-O6-C7: 111.3
O6-C7-C8: 111.7
C7-C8-C9: 110.1
C8-C9-C10: 114.0
C8-C9-C4: 109.0
C10-C9-C4: 110.0
C9-C10-C1: 110.2

### CC(=O)N[C@@H]1C[C@H](C(C)=O)OC1=O

bond: length (Å)
C1-C2: 1.503
C2=O3: 1.219
C2-N4: 1.364
N4-C5: 1.440
C5-C6: 1.524
C6-C7: 1.538
C7-C8: 1.519
C8-C9: 1.498
C8=O10: 1.211
C7-O11: 1.436
O11-C12: 1.348
C12=O13: 1.193
C12-C5: 1.531

angle: value (degrees)
C1-C2-O3: 122.8
C1-C2-N4: 116.3
O3-C2-N4: 120.9
C2-N4-C5: 119.4
N4-C5-C6: 115.7
N4-C5-C12: 111.7
C6-C5-C12: 104.0
C5-C6-C7: 103.0
C6-C7-C8: 110.6
C6-C7-O11: 106.8
C8-C7-O11: 110.7
C7-C8-C9: 117.5
C7-C8-O10: 118.2
C9-C8-O10: 124.3

### O=C(Nc1ncc(O[C@@H]2CCNC2)[nH]1)[C@@H]1CCOC[C@@H]1B(O)O

bond: length (Å)
O1=C2: 1.233
C2-N3: 1.352
N3-C4: 1.393
C4:N5: 1.300
N5:C6: 1.392
C6:C7: 1.367
C7-O8: 1.342
O8-C9: 1.435
C9-C10: 1.522
C10-C11: 1.529
C11-N12: 1.464
N12-C13: 1.468
C7:N14: 1.373
C2-C15: 1.509
C15-C16: 1.530
C16-C17: 1.520
C17-O18: 1.413
O18-C19: 1.417
C19-C20: 1.531
C20-B21: 1.600
B21-O22: 1.366
B21-O23: 1.353
N14:C4: 1.357
C20-C15: 1.544
C13-C9: 1.550

angle: value (degrees)
O1-C2-N3: 121.5
O1-C2-C15: 122.9
N3-C2-C15: 115.6
C2-N3-C4: 125.9
N3-C4-N5: 123.2
N3-C4-N14: 123.2
N5-C4-N14: 113.6
C4-N5-C6: 104.7
N5-C6-C7: 109.4
C6-C7-O8: 135.4
C6-C7-N14: 106.7
O8-C7-N14: 117.9
C7-O8-C9: 113.7
O8-C9-C10: 107.1